**Electron affinities of radicals (calculated, gas phase, 298.15 K, ±0.5 kcal/mol)**

radical,anion,electron affinity (kcal/mol)
N#C[CH]CCCc1ccccc1,N#C[CH-]CCCc1ccccc1,36.3
COC(=O)[CH]C=COC(C)=O,COC(=O)[CH-]C=COC(C)=O,42.7
COC(=O)c1cccc([N]CC(C)C)c1,COC(=O)c1cccc([N-]CC(C)C)c1,45.1
C=C[CH]C(=O)N(C)CS(C)=O,C=C[CH-]C(=O)N(C)CS(C)=O,46.2
C=CCC(=O)N(C)[CH]S(C)=O,C=CCC(=O)N(C)[CH-]S(C)=O,46.4
[CH2]S(=O)CN(C)C(=O)CC=C,C=CCC(=O)N(C)CS([CH2-])=O,50.6
[CH2]C(=O)OC=CCC(=O)OC,[CH2-]C(=O)OC=CCC(=O)OC,51.7
Fc1ccc(C2CN=N[N]2)cc1,Fc1ccc(C2CN=N[N-]2)cc1,56.0
CC1(B(O)O)CC(Cl)C(C(=O)O[CH]S(C)(=O)=O)CC1(S)S,CC1(B(O)O)CC(Cl)C(C(=O)O[CH-]S(C)(=O)=O)CC1(S)S,56.3
CCc1csc(C[O])n1,CCc1csc(C[O-])n1,56.8
[CH2]S(=O)(=O)COC(=O)C1CC(S)(S)C(C)(B(O)O)CC1Cl,[CH2-]S(=O)(=O)COC(=O)C1CC(S)(S)C(C)(B(O)O)CC1Cl,69.3
CC1(B(O)O)CC(Cl)C(C(=O)OCS(C)(=O)=O)CC1([S])S,CC1(B(O)O)CC(Cl)C(C(=O)OCS(C)(=O)=O)CC1([S-])S,73.7